# Conformers, calculated (isolated molecules, atoms numbered as in the SMILES, hydrogens last, machine-learned potential, ±0.4 kJ/mol)

## C=C/C=C(/CCl)C(=O)P(C)C

conformer: shape | relative energy (kJ/mol)
1: C1-C2-C3-C4 -177°; C3-C4-C5-Cl6 -111°; C3-C4-C7-O8 -140°; C4-C7-P9-C10 45° | 0.0
2: C1-C2-C3-C4 -180°; C3-C4-C5-Cl6 -86°; C3-C4-C7-O8 -39°; C4-C7-P9-C10 -76° | 8.2
3: C1-C2-C3-C4 180°; C3-C4-C5-Cl6 119°; C3-C4-C7-O8 -27°; C4-C7-P9-C10 125° | 11.4

## C=C/C=C(\CCl)C(=O)P(C)C

1: C1-C2-C3-C4 178°; C3-C4-C5-Cl6 90°; C3-C4-C7-O8 160°; C4-C7-P9-C10 -170° | 0.0
2: C1-C2-C3-C4 -179°; C3-C4-C5-Cl6 -78°; C3-C4-C7-O8 168°; C4-C7-P9-C10 -175° | 3.5
3: C1-C2-C3-C4 -179°; C3-C4-C5-Cl6 -82°; C3-C4-C7-O8 180°; C4-C7-P9-C10 -126° | 8.2
4: C1-C2-C3-C4 -39°; C3-C4-C5-Cl6 99°; C3-C4-C7-O8 156°; C4-C7-P9-C10 -170° | 9.3
5: C1-C2-C3-C4 -179°; C3-C4-C5-Cl6 -73°; C3-C4-C7-O8 -12°; C4-C7-P9-C10 -173° | 10.2

## COC(=O)/C=[O+]\[O-]

1: C1-O2-C3-O4 0°; O2-C3-C5-O6 0° | 0.0
2: C1-O2-C3-O4 0°; O2-C3-C5-O6 180° | 1.7
3: C1-O2-C3-O4 178°; O2-C3-C5-O6 -75° | 15.8

11
COC(=O)/C=[O+]\[O-] conformer 1, 0.0 kJ/mol
C -0.6332 0.9618 1.4468
O 0.1937 0.5119 0.3603
C -0.3002 -0.5263 -0.2933
O -1.3446 -1.0845 -0.0440
C 0.5122 -1.0300 -1.4181
O 1.6389 -0.6101 -1.8737
O 2.2640 0.4266 -1.3394
H -0.1003 1.8002 1.8773
H -1.6062 1.2673 1.0727
H -0.7602 0.1644 2.1735
H 0.1361 -1.8814 -1.9621

11
COC(=O)/C=[O+]\[O-] conformer 2, 1.7 kJ/mol
C -0.1092 -1.1131 1.6274
O -0.6240 -0.6131 0.3859
C 0.1924 0.2636 -0.2294
O 1.2577 0.6239 0.1879
C -0.4683 0.6726 -1.4817
O -0.0028 1.5081 -2.3434
O 1.1616 2.1050 -2.1604
H 0.8364 -1.6219 1.4616
H 0.0426 -0.2949 2.3260
H -0.8598 -1.8016 1.9951
H -1.4265 0.2715 -1.7690

11
COC(=O)/C=[O+]\[O-] conformer 3, 15.8 kJ/mol
C -0.8415 -0.3126 -1.1655
O -0.3999 -1.2459 -0.1641
C 0.1941 -0.7641 0.9146
O 0.5651 -1.4534 1.8239
C 0.3543 0.7216 1.0773
O 1.2129 1.3896 0.4273
O 1.8955 0.7379 -0.5387
H -1.6661 0.2855 -0.7839
H -0.0066 0.3053 -1.4900
H -1.1916 -0.9232 -1.9882
H -0.1162 1.2595 1.8874

## O=C(N[C@H]1CCC[C@H](OC(F)(F)F)C1)c1cnc2cccnc2n1

1: O1-C2-N3-C4 4°; C2-N3-C4-C5 83°; C7-C8-O9-C10 133°; C8-O9-C10-F11 178°; O1-C2-C15-C16 3°; N3 on C4 equatorial; O9 on C8 axial | 0.0
2: O1-C2-N3-C4 -2°; C2-N3-C4-C5 -63°; C7-C8-O9-C10 107°; C8-O9-C10-F11 -57°; O1-C2-C15-C16 -1°; N3 on C4 equatorial; O9 on C8 axial | 1.2
3: O1-C2-N3-C4 -2°; C2-N3-C4-C5 157°; C7-C8-O9-C10 138°; C8-O9-C10-F11 -63°; O1-C2-C15-C16 -3° | 24.5
4: O1-C2-N3-C4 3°; C2-N3-C4-C5 81°; C7-C8-O9-C10 106°; C8-O9-C10-F11 -56°; O1-C2-C15-C16 2° | 24.7
5: O1-C2-N3-C4 -4°; C2-N3-C4-C5 154°; C7-C8-O9-C10 140°; C8-O9-C10-F11 -63°; O1-C2-C15-C16 -2° | 24.8

## C[S@](=O)[C@H]1N[C@H]1C(C)(C)C

1: C1-S2-C4-N5 -159°; N5-C6-C7-C8 168° | 0.0
2: C1-S2-C4-N5 86°; N5-C6-C7-C8 -122°; hydrogen bond N5-H···O3 2.29 Å | 2.7
3: C1-S2-C4-N5 105°; N5-C6-C7-C8 147°; hydrogen bond N5-H···O3 2.22 Å | 4.8
4: C1-S2-C4-N5 -178°; N5-C6-C7-C8 141° | 9.4
5: C1-S2-C4-N5 14°; N5-C6-C7-C8 153° | 10.1

## C[S@](=O)[C@H]1N[C@@H]1C(C)(C)C

1: C1-S2-C4-N5 83°; N5-C6-C7-C8 77°; hydrogen bond N5-H···O3 2.25 Å | 0.0
2: C1-S2-C4-N5 -161°; N5-C6-C7-C8 -42° | 14.9